## Conformers, calculated (gas phase, atoms numbered as in the SMILES, hydrogens last, ±0.1 kcal/mol)

### N/C=C/[C@@H]1C[C@@H]1C(F)F

| conformer | shape | relative energy (kcal/mol) |
| --- | --- | --- |
| 1 | H10-N1-C2-C3 149°; C2-C3-C4-C5 -30°; C5-C6-C7-F8 -156° | 0.00 |
| 2 | H10-N1-C2-C3 -149°; C2-C3-C4-C5 -33°; C5-C6-C7-F8 86° | 0.07 |
| 3 | H10-N1-C2-C3 17°; C2-C3-C4-C5 126°; C5-C6-C7-F8 -159° | 0.84 |
| 4 | H10-N1-C2-C3 -146°; C2-C3-C4-C5 -152°; C5-C6-C7-F8 101° | 1.23 |
| 5 | H10-N1-C2-C3 18°; C2-C3-C4-C5 -149°; C5-C6-C7-F8 98° | 1.30 |

### N/C=C\[C@@H]1C[C@H]1C(F)F

| conformer | shape | relative energy (kcal/mol) |
| --- | --- | --- |
| 1 | H10-N1-C2-C3 156°; C2-C3-C4-C5 124°; C5-C6-C7-F8 32° | 0.00 |
| 2 | H10-N1-C2-C3 -22°; C2-C3-C4-C5 -54°; C5-C6-C7-F8 152° | 1.45 |
| 3 | H10-N1-C2-C3 151°; C2-C3-C4-C5 -155°; C5-C6-C7-F8 -83° | 1.67 |
| 4 | H10-N1-C2-C3 154°; C2-C3-C4-C5 151°; C5-C6-C7-F8 -81° | 1.88 |
| 5 | H10-N1-C2-C3 -28°; C2-C3-C4-C5 40°; C5-C6-C7-F8 35° | 4.29 |

### C[C@@H](COc1ccccc1)OC(=O)CS

| conformer | shape | relative energy (kcal/mol) |
| --- | --- | --- |
| 1 | C1-C2-C3-O4 -63°; C2-C3-O4-C5 -83°; C3-O4-C5-C6 -177°; C1-C2-O11-C12 156°; C2-O11-C12-O13 1° | 0.00 |
| 2 | C1-C2-C3-O4 -172°; C2-C3-O4-C5 -176°; C3-O4-C5-C6 177°; C1-C2-O11-C12 84°; C2-O11-C12-O13 2° | 0.15 |
| 3 | C1-C2-C3-O4 55°; C2-C3-O4-C5 177°; C3-O4-C5-C6 -178°; C1-C2-O11-C12 159°; C2-O11-C12-O13 -1° | 0.49 |
| 4 | C1-C2-C3-O4 54°; C2-C3-O4-C5 179°; C3-O4-C5-C6 -180°; C1-C2-O11-C12 80°; C2-O11-C12-O13 5° | 0.58 |
| 5 | C1-C2-C3-O4 -65°; C2-C3-O4-C5 179°; C3-O4-C5-C6 0°; C1-C2-O11-C12 155°; C2-O11-C12-O13 2° | 0.65 |

### C1CSCC[C@@H]2SCC[C@@H]2C1

| conformer | shape | relative energy (kcal/mol) |
| --- | --- | --- |
| 1 | differs in other angles | 0.00 |
| 2 | differs in other angles | 1.21 |
| 3 | differs in other angles | 2.26 |
| 4 | differs in other angles | 2.69 |
| 5 | differs in other angles | 4.35 |

### C1CSCC[C@@H]2SCC[C@H]2C1

| conformer | shape | relative energy (kcal/mol) |
| --- | --- | --- |
| 1 | differs in other angles | 0.00 |
| 2 | differs in other angles | 0.17 |
| 3 | differs in other angles | 1.04 |
| 4 | differs in other angles | 1.06 |
| 5 | differs in other angles | 1.70 |

### O=C[C@@H](/C=C\[C@H]1CO1)c1ccco1

| conformer | shape | relative energy (kcal/mol) |
| --- | --- | --- |
| 1 | O1-C2-C3-C4 105°; C2-C3-C4-C5 -77°; C4-C5-C6-C7 147°; C2-C3-C9-C10 110° | 0.00 |
| 2 | O1-C2-C3-C4 5°; C2-C3-C4-C5 -147°; C4-C5-C6-C7 -74°; C2-C3-C9-C10 119° | 0.01 |
| 3 | O1-C2-C3-C4 5°; C2-C3-C4-C5 -145°; C4-C5-C6-C7 -77°; C2-C3-C9-C10 122° | 0.02 |
| 4 | O1-C2-C3-C4 4°; C2-C3-C4-C5 -171°; C4-C5-C6-C7 83°; C2-C3-C9-C10 -98° | 2.08 |
| 5 | O1-C2-C3-C4 7°; C2-C3-C4-C5 176°; C4-C5-C6-C7 66°; C2-C3-C9-C10 -87° | 2.17 |